Calculated enthalpies of homolysis (isolated molecules, 298.15 K, from a machine-learned potential, ±1.9 kJ/mol):

BrCC#CCC1CC1

| bond | radicals formed | enthalpy of homolysis (kJ/mol) |
| --- | --- | --- |
| C-Br | [Br] (bromine atom) + [CH2]C#CCC1CC1 | 239 |
| C-H | BrCC#C[CH]C1CC1 + [H] (hydrogen atom) | 358 |
| C-C | [CH2]C#CCBr + [CH]1CC1 | 365 |
| C-H | Br[CH]C#CCC1CC1 + [H] (hydrogen atom) | 368 |
| C-H | BrCC#CC[C]1CC1 + [H] (hydrogen atom) | 447 |
| C-H | BrCC#CCC1[CH]C1 + [H] (hydrogen atom) | 456 |
| C-C | [CH2]Br + [C]#CCC1CC1 | 511 |
| C-C | [C]#CCBr + [CH2]C1CC1 | 516 |

BrCC#CCCc1ccccc1

| bond | radicals formed | enthalpy of homolysis (kJ/mol) |
| --- | --- | --- |
| C-Br | [Br] (bromine atom) + [CH2]C#CCCc1ccccc1 | 241 |
| C-C | [CH2]C#CCBr + [CH2]c1ccccc1 (benzyl radical) | 279 |
| C-H | Br[CH]C#CCCc1ccccc1 + [H] (hydrogen atom) | 369 |
| C-H | BrCC#C[CH]Cc1ccccc1 + [H] (hydrogen atom) | 375 |
| C-H | BrCC#CC[CH]c1ccccc1 + [H] (hydrogen atom) | 377 |
| C-C | [CH2]CC#CCBr + [c]1ccccc1 (phenyl radical) | 437 |
| C-H | BrCC#CCCc1[c]cccc1 + [H] (hydrogen atom) | 470 |
| C-H | BrCC#CCCc1c[c]ccc1 + [H] (hydrogen atom) | 471 |
| C-H | BrCC#CCCc1cc[c]cc1 + [H] (hydrogen atom) | 472 |
| C-C | [CH2]Br + [C]#CCCc1ccccc1 | 513 |
| C-C | [C]#CCBr + [CH2]Cc1ccccc1 | 532 |

C#CCC#CCBr

| bond | radicals formed | enthalpy of homolysis (kJ/mol) |
| --- | --- | --- |
| C-Br | C#CCC#C[CH2] + [Br] (bromine atom) | 238 |
| C-H | C#C[CH]C#CCBr + [H] (hydrogen atom) | 336 |
| C-H | C#CCC#C[CH]Br + [H] (hydrogen atom) | 370 |
| C-C | [C]#C + [CH2]C#CCBr | 461 |
| C-C | C#C[CH2] + [C]#CCBr | 467 |
| C-C | [C]#CCC#C + [CH2]Br | 511 |
| C-H | [C]#CCC#CCBr + [H] (hydrogen atom) | 559 |